Bond lengths and angles (computed, gas phase, atoms numbered as in the SMILES, hydrogens last)

C[C@@H](CO)c1ccc(C#N)cc1:

bond: length (Å)
C1-C2: 1.526
C2-C3: 1.527
C3-O4: 1.414
C2-C5: 1.509
C5:C6: 1.398
C6:C7: 1.386
C7:C8: 1.397
C8-C9: 1.434
C9#N10: 1.158
C8:C11: 1.394
C11:C12: 1.389
C12:C5: 1.395

angle: value (degrees)
C1-C2-C3: 110.1
C1-C2-C5: 112.3
C3-C2-C5: 110.5
C2-C3-O4: 113.0
C2-C5-C6: 121.0
C2-C5-C12: 120.6
C6-C5-C12: 118.4
C5-C6-C7: 121.0
C6-C7-C8: 119.7
C7-C8-C9: 120.0
C7-C8-C11: 120.0
C9-C8-C11: 120.1
C8-C9-N10: 179.9
C8-C11-C12: 119.6

C[C@@H](CO)c1ccc(F)cc1:

bond: length (Å)
C1-C2: 1.526
C2-C3: 1.526
C3-O4: 1.414
C2-C5: 1.511
C5:C6: 1.394
C6:C7: 1.392
C7:C8: 1.381
C8-F9: 1.343
C8:C10: 1.384
C10:C11: 1.389
C11:C5: 1.398

angle: value (degrees)
C1-C2-C3: 110.1
C1-C2-C5: 112.4
C3-C2-C5: 110.5
C2-C3-O4: 112.9
C2-C5-C6: 120.7
C2-C5-C11: 121.1
C6-C5-C11: 118.2
C5-C6-C7: 121.5
C6-C7-C8: 118.4
C7-C8-F9: 119.0
C7-C8-C10: 122.1
F9-C8-C10: 118.8
C8-C10-C11: 118.5
C10-C11-C5: 121.3

C[C@@H](CO)c1ccc([N+](=O)[O-])cc1:

bond: length (Å)
C1-C2: 1.527
C2-C3: 1.527
C3-O4: 1.414
C2-C5: 1.509
C5:C6: 1.395
C6:C7: 1.390
C7:C8: 1.384
C8-N9: 1.468
N9=O10: 1.222
N9-O11: 1.222
C8:C12: 1.387
C12:C13: 1.387
C13:C5: 1.399

angle: value (degrees)
C1-C2-C3: 110.1
C1-C2-C5: 112.1
C3-C2-C5: 110.6
C2-C3-O4: 113.0
C2-C5-C6: 120.6
C2-C5-C13: 120.8
C6-C5-C13: 118.6
C5-C6-C7: 121.2
C6-C7-C8: 118.4
C7-C8-N9: 118.9
C7-C8-C12: 122.1
N9-C8-C12: 118.9
C8-N9-O10: 117.6
C8-N9-O11: 117.6

C[C@@H](F)CO:

bond: length (Å)
C1-C2: 1.506
C2-F3: 1.403
C2-C4: 1.508
C4-O5: 1.411

angle: value (degrees)
C1-C2-F3: 108.7
C1-C2-C4: 113.5
F3-C2-C4: 106.7
C2-C4-O5: 111.9

C[C@@H](S)CO:

bond: length (Å)
C1-C2: 1.518
C2-S3: 1.822
C2-C4: 1.522
C4-O5: 1.408

angle: value (degrees)
C1-C2-S3: 112.3
C1-C2-C4: 111.5
S3-C2-C4: 110.6
C2-C4-O5: 113.2

CC[C@@H](Br)CO:

bond: length (Å)
C1-C2: 1.520
C2-C3: 1.515
C3-Br4: 1.967
C3-C5: 1.515
C5-O6: 1.407

angle: value (degrees)
C1-C2-C3: 114.1
C2-C3-Br4: 110.3
C2-C3-C5: 112.7
Br4-C3-C5: 107.7
C3-C5-O6: 113.6